Enthalpies of isomers (computed, gas phase, 298.15 K)

**C7H12O2 (±0.8 kJ/mol)**

isomer: enthalpy above the lowest of these (kJ/mol)
C/C=C\C(=O)CCCO: 11
C/C=C/C(=O)CCCO: 0

**C9H16O3 (±2 kJ/mol)**

O=C(CC1CCC1)OCCCO: 102
CC(=O)CC(=O)OCC(C)(C)C: 0

**C8H14O2 (±0.8 kJ/mol)**

CC(C)/C=C\[C@@H](C=O)CO: 5
CC(C)/C=C/[C@@H](C=O)CO: 0

**C16H23N3OS3 (±4 kJ/mol)**

O=C([C@@H]1C[C@@H]2SCCCC[C@@H]2N1)[C@]1(Nc2cncs2)CCSC1: 104
CC(=O)N(CS[C@@H]1C[C@@H]2SCNC[C@H]2CS1)c1ccccc1N: 0

**C11H12O2S (±1 kJ/mol)**

O=C1OC[C@@H](Cc2ccccc2)[C@@H]1S: 0
O=C1OC[C@@H](Cc2ccccc2)[C@H]1S: 2

**C6H13NO2 (±1.7 kJ/mol)**

C/N=C(\CCCO)OC: 17
CC/N=C(\CCO)OC: 11
CO/C(C)=N/CCCO: 0
COCC/N=C(\C)OC: 49

**C5H6ClNO4 (±0.9 kJ/mol)**

O=C(/C=C/[C@@H](O)CCl)[N+](=O)[O-]: 0
O=C(/C=C\[C@@H](O)CCl)[N+](=O)[O-]: 6

**C7H9NO4S (±1 kJ/mol)**

C=C[C@@H](S/C=C\OC(C)=O)[N+](=O)[O-]: 0
C=C[C@@H](S/C=C/OC(C)=O)[N+](=O)[O-]: 2